## Calculated isomers (isolated molecules, 298.15 K, ±0.5 kcal/mol)

### C8H12OS

isomer,relative enthalpy (kcal/mol)
CC(=O)C[C@H]1CCC=C1S,0.0
CS/C(=C\C(C)=O)C1CC1,26.6
C=C/C=C(\C1CC1)[S@](C)=O,52.3
CS/C(=C\[C@H]1CO1)C1CC1,55.2

### C3H10O8P2

isomer,relative enthalpy (kcal/mol)
O=P(O)(O)O[P@](=O)(O)OCCCO,0.0
COCCO[P@](=O)(O)OP(=O)(O)O,12.3